Bonds broken and formed, computed (isolated molecules, 298.15 K, bond dissociation enthalpies in kJ/mol, machine-learned potential, ±3 kJ/mol):

COC(=O)c1cnc(Cc2ccccc2)nc1 + S → Sc1ccccc1 + COC(=O)c1cnc(C)nc1; broken C-C in COC(=O)c1cnc(Cc2ccccc2)nc1 388.6, S-H in S 380.5; formed C-S in Sc1ccccc1 366.4, C-H in COC(=O)c1cnc(C)nc1 385.3; ΔH 769.1 - 751.7 = 17.4 kJ/mol